Calculated positions (Å), relaxed molecules. Atoms in the order of the SMILES, hydrogens last

# COc1ccc(C[C@H](C=O)OC(C)=O)cc1

atom x y z
C1 0.782 4.617 -0.919
O2 -0.243 3.669 -1.138
C3 -0.192 2.526 -0.402
C4 0.796 2.234 0.532
C5 0.745 1.028 1.232
C6 -0.274 0.107 1.019
C7 -0.313 -1.208 1.747
C8 0.471 -2.310 1.038
C9 1.971 -2.111 1.112
O10 2.531 -1.688 2.091
O11 0.179 -2.388 -0.362
C12 -0.989 -2.978 -0.690
C13 -1.206 -2.935 -2.171
O14 -1.738 -3.459 0.120
C15 -1.260 0.425 0.080
C16 -1.225 1.614 -0.625
H17 0.562 5.454 -1.573
H18 1.761 4.206 -1.170
H19 0.790 4.959 0.118
H20 1.600 2.925 0.728
H21 1.518 0.809 1.958
H22 -1.342 -1.546 1.857
H23 0.121 -1.111 2.742
H24 0.239 -3.274 1.499
H25 2.527 -2.407 0.206
H26 -0.374 -3.420 -2.678
H27 -1.233 -1.898 -2.499
H28 -2.137 -3.432 -2.416
H29 -2.076 -0.268 -0.089
H30 -1.990 1.865 -1.346

# CC/C=C(\O)CS(C)(=O)=O

atom x y z
C1 -1.672 0.296 2.607
C2 -1.406 1.341 1.526
C3 -1.132 0.710 0.198
C4 -0.005 0.873 -0.502
O5 0.989 1.695 -0.063
C6 0.211 0.221 -1.833
S7 1.656 -0.819 -1.871
C8 1.334 -2.060 -0.660
O9 1.745 -1.439 -3.157
O10 2.752 -0.011 -1.393
H11 -2.516 -0.340 2.338
H12 -1.898 0.769 3.561
H13 -0.801 -0.345 2.745
H14 -0.561 1.967 1.806
H15 -2.275 1.997 1.441
H16 -1.897 0.078 -0.235
H17 1.825 1.407 -0.458
H18 0.421 0.955 -2.615
H19 -0.641 -0.386 -2.129
H20 0.485 -2.657 -0.982
H21 2.234 -2.669 -0.621
H22 1.147 -1.585 0.298